A distorted molecule: calculated forces (eV/Å, ±0.009) and positions (Å); atoms in the order of the SMILES, hydrogens last

CC(=O)C[C@H]1O[C@@H]1c1ccc(Cl)cc1

Energy above the relaxed shape: 1.755 eV

atom  Fx (eV/Å)  Fy (eV/Å)  Fz (eV/Å)  x (Å)   y (Å)   z (Å)
C1    0.010      0.011      0.001      -1.359  -3.209  -2.183
C2    0.004      -0.007     -0.016     -1.906  -1.999  -1.483
O3    0.004      -0.009     0.006      -2.434  -1.083  -2.074
C4    -0.029     -0.002     0.007      -1.739  -1.947  0.026
C5    -0.009     -0.047     0.029      -0.531  -1.131  0.412
O6    -0.023     0.000      0.008      0.601   -1.216  -0.458
C7    0.058      0.039      0.011      -0.080  0.045   -0.338
C8    1.008      -1.104     0.634      0.666   1.141   0.325
C9    0.532      1.755      0.648      0.243   2.458   0.163
C10   2.412      -1.676     1.635      0.904   3.500   0.801
C11   -8.458     4.582      -5.769     2.223   3.154   1.758
Cl12  1.873      1.865      1.648      2.839   4.503   2.394
C13   3.522      -4.345     2.045      2.451   1.907   1.762
C14   -1.366     -0.334     -1.086     1.777   0.874   1.123
H15   -0.007     -0.004     0.003      -1.876  -4.103  -1.833
H16   -0.004     0.003      -0.002     -0.305  -3.318  -1.927
H17   -0.004     -0.001     -0.003     -1.479  -3.107  -3.257
H18   0.007      -0.003     -0.003     -2.629  -1.490  0.459
H19   0.003      0.004      -0.002     -1.629  -2.954  0.432
H20   -0.001     0.023      -0.015     -0.272  -1.160  1.467
H21   0.002      0.004      -0.020     -0.652  0.322   -1.216
H22   -0.035     0.052      -0.020     -0.610  2.673   -0.468
H23   0.159      0.090      0.123      0.580   4.523   0.681
H24   0.314      -0.972     0.113      3.317   1.709   2.375
H25   0.028      0.076      0.026      2.123   -0.145  1.222